Reaction enthalpies from bond strengths (computed, isolated molecules, 298.15 K, bond dissociation enthalpies in kcal/mol, ±0.6 kcal/mol):

Sc1nc(-c2ccccc2)cs1 + F → Fc1csc(S)n1 + c1ccccc1
Broken: C-C in Sc1nc(-c2ccccc2)cs1 121.5, F-H in F 136.3
Formed: C-F in Fc1csc(S)n1 126.9, C-H in c1ccccc1 112.6
ΔH = 257.8 - 239.5 = 18.3 kcal/mol